## Reaction energies, calculated (isolated molecules, 298.15 K, ±3 kJ/mol)

reaction: heat of reaction (kJ/mol) | ΔG (kJ/mol) | log10 K
CC(C)c1ccc(Br)cn1 + chlorine, ClCl → CC(C)c1cc(Cl)c(Br)cn1 + hydrogen chloride, Cl: -116 | -113 | 19.8
CC(C)c1ccc(Br)cn1 + chlorine, ClCl → CC(C)c1ccc(Br)c(Cl)n1 + hydrogen chloride, Cl: -122 | -119 | 20.8
CC(C)c1ccc(Br)cn1 + methane, C → ethane, CC + CCc1ccc(Br)cn1: 18 | 13 | -2.3
CC(C)c1ccc(Br)cn1 + nitric acid, O[N+](=O)[O-] → CC(C)c1ccc(Br)c([N+](=O)[O-])n1 + water, O: -101 | -96 | 16.8
CC(C)c1ccc(Br)cn1 + chlorine, ClCl → CC(CCl)c1ccc(Br)cn1 + hydrogen chloride, Cl: -122 | -119 | 20.8
CC(C)c1ccc(Br)cn1 + hydrogen chloride, Cl → CC(C)c1ccc(Cl)cn1 + hydrogen bromide, Br: 5 | 5 | -0.9
CC(C)c1ccc(Br)cn1 + chlorine, ClCl → CC(C)(Cl)c1ccc(Br)cn1 + hydrogen chloride, Cl: -128 | -124 | 21.7
CC(C)c1ccc(Br)cn1 + nitric acid, O[N+](=O)[O-] → CC(C)c1ncc(Br)cc1[N+](=O)[O-] + water, O: -103 | -97 | 16.9